# Calculated conformers (isolated molecules, atoms numbered as in the SMILES, hydrogens last, ±0.4 kJ/mol)

## C[S@@](=O)[C@H](O)CC(=O)CCCO

conformer,shape,relative energy (kJ/mol)
1,C1-S2-C4-O5 6°; S2-C4-O5-H17 -82°; S2-C4-C6-C7 67°; C4-C6-C7-O8 37°; C6-C7-C9-C10 168°; hydrogen bond O5-H···O8 1.86 Å; hydrogen bond O12-H···O3 1.93 Å,0.0
2,C1-S2-C4-O5 -45°; S2-C4-O5-H17 -82°; S2-C4-C6-C7 80°; C4-C6-C7-O8 22°; C6-C7-C9-C10 121°; hydrogen bond O5-H···O8 1.80 Å; hydrogen bond O12-H···O3 1.86 Å,1.9
3,C1-S2-C4-O5 -42°; S2-C4-O5-H17 -91°; S2-C4-C6-C7 81°; C4-C6-C7-O8 38°; C6-C7-C9-C10 71°; hydrogen bond O5-H···O8 1.78 Å; hydrogen bond O12-H···O3 1.86 Å,11.6
4,C1-S2-C4-O5 -35°; S2-C4-O5-H17 -88°; S2-C4-C6-C7 73°; C4-C6-C7-O8 49°; C6-C7-C9-C10 -176°; hydrogen bond O5-H···O8 1.84 Å; hydrogen bond O12-H···O8 1.95 Å,13.7

## F[C@@H]1CO[C@H]2C[C@@H]12

conformer,shape,relative energy (kJ/mol)
1,differs in other angles,0.0
2,differs in other angles,12.6

## CC(=O)Oc1ncccc1C

conformer,shape,relative energy (kJ/mol)
1,C1-C2-O4-C5 -179°; C2-O4-C5-N6 100°,0.0
2,C1-C2-O4-C5 24°; C2-O4-C5-N6 43°,12.0

## CC(C)NC(=O)[C@@]1(S(=O)(=O)Nc2nnc[nH]2)[C@@H](CCO)[C@@H]1C(N)=O

conformer,shape,relative energy (kJ/mol)
1,C1-C2-N4-C5 176°; C2-N4-C5-O6 1°; N4-C5-C7-S8 88°; C5-C7-S8-O9 176°; C7-S8-N11-C12 81°; hydrogen bond N11-H···O24 2.00 Å; hydrogen bond N16-H···O10 2.10 Å; hydrogen bond O20-H···O6 2.27 Å,0.0
2,C1-C2-N4-C5 158°; C2-N4-C5-O6 -4°; N4-C5-C7-S8 142°; C5-C7-S8-O9 -51°; C7-S8-N11-C12 77°; hydrogen bond N11-H···O6 1.92 Å; hydrogen bond O20-H···N13 1.96 Å,5.9
3,C1-C2-N4-C5 80°; C2-N4-C5-O6 -2°; N4-C5-C7-S8 -20°; C5-C7-S8-O9 172°; C7-S8-N11-C12 158°; hydrogen bond N4-H···O10 1.95 Å; hydrogen bond N11-H···O24 1.88 Å; hydrogen bond N16-H···O10 2.12 Å; hydrogen bond O20-H···O6 1.97 Å,7.4
4,C1-C2-N4-C5 -158°; C2-N4-C5-O6 3°; N4-C5-C7-S8 30°; C5-C7-S8-O9 69°; C7-S8-N11-C12 132°; hydrogen bond N4-H···O10 2.02 Å; hydrogen bond N16-H···O24 1.84 Å; hydrogen bond N23-H···O20 2.05 Å,15.5
5,C1-C2-N4-C5 156°; C2-N4-C5-O6 1°; N4-C5-C7-S8 26°; C5-C7-S8-O9 -56°; C7-S8-N11-C12 -77°; hydrogen bond N4-H···O9 1.94 Å; hydrogen bond N11-H···O24 1.98 Å; hydrogen bond N16-H···O10 2.16 Å; hydrogen bond O20-H···O6 2.03 Å,16.3